Bond dissociation enthalpy by substituent (calculated, gas phase, 298.15 K, from a machine-learned potential, ±0.5 kcal/mol)

substituent: molecule | product | bond dissociation enthalpy (kcal/mol)
amino: CC(C)c1cocc1N | CC(C)c1[c]occ1N + [H] | 118.9
aminomethyl: CC(C)c1cocc1CN | CC(C)c1[c]occ1CN + [H] | 119.0
phenyl: CC(C)c1cocc1-c1ccccc1 | CC(C)c1[c]occ1-c1ccccc1 + [H] | 119.1
benzyl: CC(C)c1cocc1Cc1ccccc1 | CC(C)c1[c]occ1Cc1ccccc1 + [H] | 119.1
methoxy: COc1cocc1C(C)C | COc1co[c]c1C(C)C + [H] | 119.2
methyl: Cc1cocc1C(C)C | Cc1co[c]c1C(C)C + [H] | 119.2
hydroxy: CC(C)c1cocc1O | CC(C)c1[c]occ1O + [H] | 119.5
carbamoyl: CC(C)c1cocc1C(N)=O | CC(C)c1[c]occ1C(N)=O + [H] | 119.8
H: CC(C)c1ccoc1 | CC(C)c1[c]occ1 + [H] | 119.9
acetyl: CC(=O)c1cocc1C(C)C | CC(=O)c1co[c]c1C(C)C + [H] | 120.0
methoxycarbonyl: COC(=O)c1cocc1C(C)C | COC(=O)c1co[c]c1C(C)C + [H] | 120.1
carboxy: CC(C)c1cocc1C(=O)O | CC(C)c1[c]occ1C(=O)O + [H] | 120.3